# Computed electron affinities of radicals (gas phase, 298.15 K, ±0.02 eV)

radical	anion	electron affinity (eV)
CC(C)CNC(=O)[C](N)c1ccccc1	CC(C)CNC(=O)[C-](N)c1ccccc1	1.312
CC(=O)C(C(C)C)P(C)c1nnn(C(C)(C[NH])C(C)(C)C)n1	CC(=O)C(C(C)C)P(C)c1nnn(C(C)(C[NH-])C(C)(C)C)n1	1.520
CC(=O)[C](F)CC(C)C	CC(=O)[C-](F)CC(C)C	1.606
CC(=O)OCO[CH]C(=O)O	CC(=O)OCO[CH-]C(=O)O	1.771
CC(C)CNC(=O)C([NH])c1ccccc1	CC(C)CNC(=O)C([NH-])c1ccccc1	1.851
[NH]Cc1cccc(S(=O)(=O)NCCN)c1	[NH-]Cc1cccc(S(=O)(=O)NCCN)c1	1.910
CC(C)(C)N1CC(C(F)(F)F)[CH]C1=O	CC(C)(C)N1CC(C(F)(F)F)[CH-]C1=O	2.017
[CH2]C(=O)NN1CC(C(C)C)CC1=O	[CH2-]C(=O)NN1CC(C(C)C)CC1=O	2.025
CC(=O)NN1CC(C(C)C)[CH]C1=O	CC(=O)NN1CC(C(C)C)[CH-]C1=O	2.115
[CH2]C(=O)C(F)CC(C)C	[CH2-]C(=O)C(F)CC(C)C	2.130
[CH2]C(=O)C(C(C)C)P(C)c1nnn(C(C)(CN)C(C)(C)C)n1	[CH2-]C(=O)C(C(C)C)P(C)c1nnn(C(C)(CN)C(C)(C)C)n1	2.324
CC(=O)[C](C(C)C)P(C)c1nnn(C(C)(CN)C(C)(C)C)n1	CC(=O)[C-](C(C)C)P(C)c1nnn(C(C)(CN)C(C)(C)C)n1	2.364
CC(=O)[N]N1CC(C(C)C)CC1=O	CC(=O)[N-]N1CC(C(C)C)CC1=O	2.619
[CH2]S(=O)(=O)C(C)=CC(N)=O	[CH2-]S(=O)(=O)C(C)=CC(N)=O	2.735
[CH2]C(=O)OCOCC(=O)O	[CH2-]C(=O)OCOCC(=O)O	2.744
CC(C)C[N]C(=O)C(N)c1ccccc1	CC(C)C[N-]C(=O)C(N)c1ccccc1	3.024
CC(C)C[N]S(=O)(=O)c1cccc(C(C)C)c1	CC(C)C[N-]S(=O)(=O)c1cccc(C(C)C)c1	3.112
NCC[N]S(=O)(=O)c1cccc(CN)c1	NCC[N-]S(=O)(=O)c1cccc(CN)c1	3.369
CC(=CC([NH])=O)S(C)(=O)=O	CC(=CC([NH-])=O)S(C)(=O)=O	3.494
CC(=O)OCOCC([O])=O	CC(=O)OCOCC(=O)[O-]	3.833
[O]B(O)C(NF)C(=O)O	O=C(O)C(NF)B([O-])O	4.458
[O]C(=O)C(NF)B(O)O	O=C([O-])C(NF)B(O)O	4.512